Bond dissociation enthalpy by substituent (calculated, gas phase, 298.15 K, machine-learned potential, ±0.02 eV)

| substituent | molecule | product | bond dissociation enthalpy (eV) |
| --- | --- | --- | --- |
| ethynyl | C#CCOc1cccc(CC)c1 | C#C[CH]Oc1cccc(CC)c1 + [H] | 3.738 |
| acetyl | CCc1cccc(OCC(C)=O)c1 | CCc1cccc(O[CH]C(C)=O)c1 + [H] | 3.749 |
| carboxy | CCc1cccc(OCC(=O)O)c1 | CCc1cccc(O[CH]C(=O)O)c1 + [H] | 3.827 |
| cyano | CCc1cccc(OCC#N)c1 | CCc1cccc(O[CH]C#N)c1 + [H] | 3.841 |
| methyl | CCOc1cccc(CC)c1 | C[CH]Oc1cccc(CC)c1 + [H] | 4.164 |
| benzyl | CCc1cccc(OCCc2ccccc2)c1 | CCc1cccc(O[CH]Cc2ccccc2)c1 + [H] | 4.187 |
| chloro | CCc1cccc(OCCl)c1 | CCc1cccc(O[CH]Cl)c1 + [H] | 4.198 |
| hydroxymethyl | CCc1cccc(OCCO)c1 | CCc1cccc(O[CH]CO)c1 + [H] | 4.209 |

| substituent | molecule | product | bond dissociation enthalpy (eV) |
| --- | --- | --- | --- |
| formyl | COCC(C)C=O | COC[C](C)C=O + [H] | 3.797 |
| cyano | COCC(C)C#N | COC[C](C)C#N + [H] | 3.954 |
| methoxycarbonyl | COCC(C)C(=O)OC | COC[C](C)C(=O)OC + [H] | 3.989 |
| carbamoyl | COCC(C)C(N)=O | COC[C](C)C(N)=O + [H] | 4.042 |
| mercapto | COCC(C)S | COC[C](C)S + [H] | 4.051 |
| nitro | COCC(C)[N+](=O)[O-] | COC[C](C)[N+](=O)[O-] + [H] | 4.094 |
| H | CCCOC | C[CH]COC + [H] | 4.325 |
| trifluoromethyl | COCC(C)C(F)(F)F | COC[C](C)C(F)(F)F + [H] | 4.345 |

| substituent | molecule | product | bond dissociation enthalpy (eV) |
| --- | --- | --- | --- |
| amino | NCC#CCN | N[CH]C#CCN + [H] | 3.532 |
| formyl | NCC#CCC=O | NCC#C[CH]C=O + [H] | 3.554 |
| hydroxy | NCC#CCO | NCC#C[CH]O + [H] | 3.613 |
| carboxy | NCC#CCC(=O)O | NCC#C[CH]C(=O)O + [H] | 3.666 |
| acetoxy | CC(=O)OCC#CCN | CC(=O)O[CH]C#CCN + [H] | 3.794 |
| methyl | CCC#CCN | C[CH]C#CCN + [H] | 3.826 |
| benzyl | NCC#CCCc1ccccc1 | NCC#C[CH]Cc1ccccc1 + [H] | 3.826 |
| methylsulfonyl | CS(=O)(=O)CC#CCN | CS(=O)(=O)[CH]C#CCN + [H] | 3.920 |